Tautomers (computed, gas phase, 298.15 K, ±1.5 kJ/mol)

| tautomer A | tautomer B | ΔH (A to B) (kJ/mol) | ΔG (A to B) (kJ/mol) |
| --- | --- | --- | --- |
| OC(=CCc1ccccc1)CC(O)CCl | O=C(CCc1ccccc1)CC(O)CCl | -40.1 | -40.6 |
| OC(=CC(O)CCl)CCc1ccccc1 | O=C(CCc1ccccc1)CC(O)CCl | -38.4 | -37.7 |
| OCC=C(O)CCl | O=C(CCl)CCO | -36.8 | -38.3 |
| OCCC(O)=CCl | O=C(CCl)CCO | -31.0 | -33.3 |
| OC(=CF)CC(O)C1CO1 | O=C(CF)CC(O)C1CO1 | -40.2 | -42.2 |
| OC(=CC(O)C1CO1)CF | O=C(CF)CC(O)C1CO1 | -28.9 | -33.2 |
| OC=C(O)CC(O)S | O=C(CO)CC(O)S | -33.2 | -35.5 |
| O=CC(O)CC(O)S | O=C(CO)CC(O)S | -12.2 | -14.6 |
| OCC(O)=CC(O)S | O=C(CO)CC(O)S | -41.0 | -42.5 |
| OC(=CC(O)c1ccncc1)CS | O=C(CS)CC(O)c1ccncc1 | -41.8 | -40.5 |
| OC(C=S)CC(O)c1ccncc1 | O=C(CS)CC(O)c1ccncc1 | -57.2 | -56.3 |
| OC(=CS)CC(O)c1ccncc1 | O=C(CS)CC(O)c1ccncc1 | -27.6 | -28.5 |
| OCC=C(O)CS | O=C(CS)CCO | -40.2 | -41.3 |
| OCCC(O)C=S | O=C(CS)CCO | -56.5 | -59.5 |
| OCCC(O)=CS | O=C(CS)CCO | -34.4 | -33.1 |